**Conformers (computed, gas phase, atoms numbered as in the SMILES, hydrogens last, machine-learned potential, ±0.004 eV)**

NN[C@@]12[C@H](O)CN[C@]1(Cl)CC[C@@H](N)CN[C@@H]2C(=O)CC=O

conformer: shape, relative energy (eV)
1: H22-N1-N2-C3 -102°; N1-N2-C3-C4 178°; C3-C4-O5-H26 81°; C11-C12-N13-H35 -75°; N15-C16-C17-O18 169°; hydrogen bond N2-H···O18 2.16 Å; hydrogen bond N15-H···N7 2.08 Å, 0.000
2: H22-N1-N2-C3 93°; N1-N2-C3-C4 -174°; C3-C4-O5-H26 -58°; C11-C12-N13-H35 58°; N15-C16-C17-O18 22°; hydrogen bond N1-H···O21 2.28 Å; hydrogen bond O5-H···N15 2.10 Å; hydrogen bond N15-H···O18 1.90 Å, 0.010
3: H22-N1-N2-C3 -85°; N1-N2-C3-C4 50°; C3-C4-O5-H26 33°; C11-C12-N13-H35 61°; N15-C16-C17-O18 -22°; hydrogen bond O5-H···N15 1.78 Å; hydrogen bond N15-H···O18 2.07 Å, 0.025
4: H22-N1-N2-C3 -168°; N1-N2-C3-C4 154°; C3-C4-O5-H26 33°; C11-C12-N13-H35 178°; N15-C16-C17-O18 -80°; hydrogen bond O5-H···N15 1.86 Å, 0.200
5: H22-N1-N2-C3 100°; N1-N2-C3-C4 60°; C3-C4-O5-H26 177°; C11-C12-N13-H35 175°; N15-C16-C17-O18 127°; hydrogen bond N15-H···O5 1.93 Å, 0.336

NN[C@@]12CC[C@@H](Cl)[C@@H](OCc3nc(F)c[nH]3)[C@H]1CC[C@@H](Br)C2

1: H23-N1-N2-C3 -33°; N1-N2-C3-C4 62°; C6-C8-O9-C10 -128°; C8-O9-C10-C11 -141°; O9-C10-C11-N12 -161°; hydrogen bond N2-H···O9 2.04 Å, 0.000
2: H23-N1-N2-C3 16°; N1-N2-C3-C4 -177°; C6-C8-O9-C10 -110°; C8-O9-C10-C11 -169°; O9-C10-C11-N12 -159°; hydrogen bond N2-H···O9 2.12 Å, 0.061
3: H23-N1-N2-C3 98°; N1-N2-C3-C4 -178°; C6-C8-O9-C10 -117°; C8-O9-C10-C11 -167°; O9-C10-C11-N12 71°; hydrogen bond N2-H···O9 2.19 Å, 0.090
4: H23-N1-N2-C3 96°; N1-N2-C3-C4 71°; C6-C8-O9-C10 -114°; C8-O9-C10-C11 -172°; O9-C10-C11-N12 178°, 0.132
5: H23-N1-N2-C3 -86°; N1-N2-C3-C4 66°; C6-C8-O9-C10 -108°; C8-O9-C10-C11 -80°; O9-C10-C11-N12 94°, 0.213

NN[C@@]12CC[C@@H](Cl)[C@@H](OCc3nc(F)c[nH]3)[C@H]1CC[C@H](Br)C2

1: H23-N1-N2-C3 93°; N1-N2-C3-C4 -46°; C6-C8-O9-C10 -140°; C8-O9-C10-C11 -97°; O9-C10-C11-N12 137°; N2 on C3 axial; C22 on C3 equatorial; Cl7 on C6 equatorial; O9 on C8 axial; C18 on C17 equatorial; N2 on C3 axial; C4 on C3 equatorial; C8 on C17 equatorial; Br21 on C20 equatorial; hydrogen bond N1-H···O9 1.95 Å, 0.000
2: H23-N1-N2-C3 -91°; N1-N2-C3-C4 51°; C6-C8-O9-C10 -118°; C8-O9-C10-C11 152°; O9-C10-C11-N12 129°; hydrogen bond N2-H···O9 2.05 Å, 0.054
3: H23-N1-N2-C3 152°; N1-N2-C3-C4 59°; C6-C8-O9-C10 -127°; C8-O9-C10-C11 -142°; O9-C10-C11-N12 -157°; hydrogen bond N2-H···O9 1.99 Å, 0.059
4: H23-N1-N2-C3 92°; N1-N2-C3-C4 -176°; C6-C8-O9-C10 -108°; C8-O9-C10-C11 152°; O9-C10-C11-N12 115°; hydrogen bond N2-H···O9 2.20 Å, 0.158
5: H23-N1-N2-C3 152°; N1-N2-C3-C4 51°; C6-C8-O9-C10 -98°; C8-O9-C10-C11 -122°; O9-C10-C11-N12 -94°; hydrogen bond N2-H···O9 2.03 Å, 0.207